Computed geometry (gas phase, Å, at the energy minimum)

O=[N+]([O-])c1cccc(/C=C/CO)c1, C9H9NO3

Rotational constants (GHz): 1.441, 0.385, 0.309

22
O=[N+]([O-])c1cccc(/C=C/CO)c1 C9H9NO3
H -1.9080 2.6642 -2.1446
H 2.4975 0.8846 2.9673
O -2.8262 -1.9055 -3.0605
H 1.1289 1.6681 1.2644
C 0.7973 0.6646 1.0156
C 1.2849 -0.3571 1.7278
C -2.0176 0.5288 -2.2135
O 3.4699 -0.9181 2.5849
H -0.2985 -1.5839 -0.1893
C -0.6315 -0.6387 -0.5880
H 0.9888 -1.3790 1.5206
N -2.0084 -1.9285 -2.1531
H 1.8888 -0.5682 3.7656
C -1.5365 -0.6360 -1.6319
C 2.2806 -0.1783 2.8272
C -0.6416 1.7610 -0.6674
C -0.1688 0.5810 -0.0862
H 3.8221 -0.6347 1.7386
H -0.2861 2.7103 -0.2892
O -1.5545 -2.9446 -1.6486
C -1.5556 1.7379 -1.7153
H -2.7254 0.4719 -3.0244

O=[N+]([O-])c1cccc(/C=C/CS)c1, C9H9NO2S

Rotational constants (GHz): 1.929, 0.248, 0.226

22
O=[N+]([O-])c1cccc(/C=C/CS)c1 C9H9NO2S
H 0.1342 -1.9169 -0.9833
H 0.5474 -1.1670 -3.2780
O 0.4480 4.0313 -1.0961
H -0.3043 0.4872 1.9461
C 0.2207 1.4215 -0.4337
C -0.1150 -0.3310 1.2586
C 0.1152 0.0626 -0.1355
O 0.7589 3.5816 -3.1916
N 0.5601 3.2534 -2.0319
H 0.7511 1.2708 -3.7854
H 0.1303 2.1708 0.3379
H -2.7030 -2.0194 2.8137
C 0.4604 -0.4386 -2.4853
C -0.3649 -1.8884 3.1755
S -1.8684 -2.8960 3.3826
C 0.5749 0.9151 -2.7832
C -0.0976 -1.5772 1.7449
H -0.4421 -0.9820 3.7715
H 0.4261 -2.5078 3.5982
C 0.2314 -0.8595 -1.1836
C 0.4483 1.8168 -1.7415
H 0.0885 -2.4275 1.1000

O=[N+]([O-])c1cccc(/C=C/Cc2ccccc2)c1, C15H13NO2

Rotational constants (GHz): 1.102, 0.163, 0.150

31
O=[N+]([O-])c1cccc(/C=C/Cc2ccccc2)c1 C15H13NO2
H -2.9366 -1.2147 -1.5817
H 1.7015 -2.1869 1.2258
C -2.0134 2.2669 -2.9630
C 0.9828 1.0290 2.0400
C 0.2462 -0.1667 0.0056
C 0.9849 -0.1409 1.2741
H 0.3985 -0.9674 -3.1010
H 1.6740 2.0316 3.8053
H -4.0579 2.7980 -2.5735
H -0.4883 0.6200 -0.1260
C 2.3831 -1.1382 2.9461
H 0.4276 1.8859 1.6824
C -1.3730 0.0010 -2.4011
O 3.0685 -3.3366 2.7734
C -3.3103 2.0191 -2.5261
H 1.1911 -1.8183 -0.8762
C -1.0533 1.2629 -2.8998
C -2.6766 -0.2379 -1.9692
H -0.7777 -2.0501 -2.4031
C -3.6406 0.7623 -2.0309
C -0.3204 -1.0645 -2.2831
C 1.6851 1.1133 3.2368
C 2.4017 0.0220 3.7066
H -0.0436 1.4595 -3.2376
H 2.9547 0.0487 4.6312
O 3.7417 -2.1916 4.4833
H -1.7496 3.2396 -3.3537
N 3.1200 -2.3121 3.4381
C 0.4342 -1.0479 -0.9814
C 1.6933 -1.2461 1.7528
H -4.6476 0.5597 -1.6943

OC/C=C/c1cccc(-c2ccccc2)c1, C15H14O

Rotational constants (GHz): 0.866, 0.255, 0.203

30
OC/C=C/c1cccc(-c2ccccc2)c1 C15H14O
H -0.9068 -3.6965 -0.5754
C 1.2455 4.5155 0.5685
H -0.6079 5.3983 -0.0593
C -2.1813 0.7025 0.8976
H -3.8697 -0.5731 1.2287
H 0.7168 -4.9988 -1.5806
C 1.8980 3.3305 0.8913
C -0.7796 3.2743 0.1604
C -0.8625 0.7907 0.4371
H 1.7771 5.4557 0.6023
C -0.2890 -2.8044 -0.6287
H -2.6643 1.5797 1.3057
C 1.2141 2.1218 0.8466
H -2.7526 -2.5898 0.3419
C -0.9112 -1.5830 -0.1032
C -0.0956 4.4830 0.2019
H 0.7662 -0.2778 -0.4359
H 2.9376 3.3477 1.1867
C -2.8549 -0.5097 0.8620
O 2.6798 -4.5826 -1.0185
H 2.5043 -4.5916 -0.0753
C 0.9304 -2.9194 -1.1671
H 1.7392 -4.1311 -2.7292
C -2.2246 -1.6455 0.3671
H 1.5926 -2.0647 -1.2443
C 1.4727 -4.2141 -1.6763
H 1.7213 1.2063 1.1200
C -0.2450 -0.3546 -0.0598
H -1.8171 3.2532 -0.1449
C -0.1337 2.0773 0.4806

OC/C=C\c1cccc(-c2ccccc2)c1, C15H14O

Rotational constants (GHz): 0.819, 0.361, 0.258

30
OC/C=C\c1cccc(-c2ccccc2)c1 C15H14O
H 0.9220 -2.5918 3.1509
H -1.0483 4.4538 -2.8826
C -1.0571 1.1027 -0.9159
C 0.1401 1.6552 -1.3813
C 1.1773 -2.0639 2.2386
H -2.9478 -0.8508 -0.9361
H 3.9964 -1.6590 0.5083
C 0.0152 -0.5006 0.6637
H -3.1824 1.3908 -0.7921
C -2.2494 1.7864 -1.1696
H 3.6592 0.4122 1.6381
C 3.0303 -1.2088 0.7469
H 3.1961 -2.1687 2.7297
C 0.0429 -1.7017 1.3756
C 0.1422 2.8531 -2.0849
O 3.1682 0.2116 0.8389
C -1.0490 -2.5696 1.2793
H 1.0745 1.1409 -1.2007
C 2.4761 -1.8405 1.9886
H 0.8263 0.2028 0.7900
H 1.0777 3.2611 -2.4411
C -2.1184 -2.2584 0.4511
C -2.2472 2.9840 -1.8738
C -2.1217 -1.0731 -0.2749
H -1.0479 -3.4940 1.8417
C -1.0579 -0.1741 -0.1683
H -2.9494 -2.9441 0.3631
C -1.0510 3.5216 -2.3358
H -3.1792 3.5018 -2.0528
H 2.3622 -1.3789 -0.0946